Computed bonds broken and formed (gas phase, 298.15 K, bond dissociation enthalpies in kcal/mol, from a machine-learned potential, ±0.6 kcal/mol):

CC(C)(C)CNc1cccc(CO)c1 + F → OCc1cccc(F)c1 + CC(C)(C)CN; broken C-N in CC(C)(C)CNc1cccc(CO)c1 99.6, F-H in F 136.3; formed C-F in OCc1cccc(F)c1 126.3, N-H in CC(C)(C)CN 98.8; ΔH 235.9 - 225.1 = 10.8 kcal/mol